Bond dissociation enthalpies (calculated, isolated molecules, 298.15 K, some bonds left out, from a machine-learned potential, ±0.5 kcal/mol)

NC(=O)C1CCN(F)CC1:

bond,radicals formed,bond dissociation enthalpy (kcal/mol)
F-N,NC(=O)C1CC[N]CC1 + [F],71.6
C-C,N[C]=O + FN1CC[CH]CC1,85.1
C-H,NC(=O)[C]1CCN(F)CC1 + [H],91.9
C-N,[NH2] + O=[C]C1CCN(F)CC1,97.9
C-H,NC(=O)C1[CH]CN(F)CC1 + [H],99.2
N-H,[NH]C(=O)C1CCN(F)CC1 + [H],111.5

NC(=O)C1CCNCC1:

bond,radicals formed,bond dissociation enthalpy (kcal/mol)
C-C,N[C]=O + [CH]1CCNCC1,86.0
C-H,NC(=O)C1C[CH]NCC1 + [H],91.6
C-H,NC(=O)[C]1CCNCC1 + [H],91.8
N-H,NC(=O)C1CC[N]CC1 + [H],95.4
C-N,[NH2] + O=[C]C1CCNCC1,97.9
C-H,NC(=O)C1[CH]CNCC1 + [H],100.0
N-H,[NH]C(=O)C1CCNCC1 + [H],111.5

NC(=O)N1CCC(C(F)(F)F)CC1:

bond,radicals formed,bond dissociation enthalpy (kcal/mol)
C-N,N[C]=O + FC(F)(F)C1CC[N]CC1,89.7
C-H,NC(=O)N1[CH]CC(C(F)(F)F)CC1 + [H],94.1
C-N,[NH2] + O=[C]N1CCC(C(F)(F)F)CC1,94.8
C-H,NC(=O)N1CC[C](C(F)(F)F)CC1 + [H],99.3
C-C,NC(=O)N1CC[CH]CC1 + F[C](F)F,100.2
C-H,NC(=O)N1C[CH]C(C(F)(F)F)CC1 + [H],101.7
N-H,[NH]C(=O)N1CCC(C(F)(F)F)CC1 + [H],106.7
C-F,NC(=O)N1CCC([C](F)F)CC1 + [F],127.9

NC(=O)N1CCC(C=O)CC1:

bond,radicals formed,bond dissociation enthalpy (kcal/mol)
C-C,NC(=O)N1CC[CH]CC1 + [CH]=O,82.4
C-H,NC(=O)N1CC[C](C=O)CC1 + [H],86.4
C-H,NC(=O)N1CCC([C]=O)CC1 + [H],89.4
C-N,N[C]=O + O=CC1CC[N]CC1,89.9
C-H,NC(=O)N1[CH]CC(C=O)CC1 + [H],93.3
C-N,[NH2] + O=[C]N1CCC(C=O)CC1,94.9
C-H,NC(=O)N1C[CH]C(C=O)CC1 + [H],101.3
N-H,[NH]C(=O)N1CCC(C=O)CC1 + [H],106.9

NC(=O)N1CCC(CO)CC1:

bond,radicals formed,bond dissociation enthalpy (kcal/mol)
C-C,NC(=O)N1CC[CH]CC1 + [CH2]O,85.8
C-N,N[C]=O + OCC1CC[N]CC1,89.5
C-N,[NH2] + O=[C]N1CCC(CO)CC1,94.1
C-H,NC(=O)N1[CH]CC(CO)CC1 + [H],94.2
C-O,[CH2]C1CCN(C(N)=O)CC1 + [OH],94.5
C-H,NC(=O)N1CCC([CH]O)CC1 + [H],95.0
C-H,NC(=O)N1CC[C](CO)CC1 + [H],97.5
C-H,NC(=O)N1C[CH]C(CO)CC1 + [H],101.0
O-H,NC(=O)N1CCC(C[O])CC1 + [H],104.4
N-H,[NH]C(=O)N1CCC(CO)CC1 + [H],108.3

NC(=O)N1CCC(Cl)CC1:

bond,radicals formed,bond dissociation enthalpy (kcal/mol)
C-Cl,NC(=O)N1CC[CH]CC1 + [Cl],85.7
C-N,N[C]=O + ClC1CC[N]CC1,89.8
C-H,NC(=O)N1[CH]CC(Cl)CC1 + [H],94.2
C-N,[NH2] + O=[C]N1CCC(Cl)CC1,94.9
C-H,NC(=O)N1CC[C](Cl)CC1 + [H],96.8
C-H,NC(=O)N1C[CH]C(Cl)CC1 + [H],99.8
N-H,[NH]C(=O)N1CCC(Cl)CC1 + [H],106.7

NC(=O)N1CCC(F)CC1:

bond,radicals formed,bond dissociation enthalpy (kcal/mol)
C-N,N[C]=O + FC1CC[N]CC1,89.8
C-H,NC(=O)N1[CH]CC(F)CC1 + [H],93.9
C-N,[NH2] + O=[C]N1CCC(F)CC1,94.9
C-H,NC(=O)N1CC[C](F)CC1 + [H],99.0
C-H,NC(=O)N1C[CH]C(F)CC1 + [H],102.0
N-H,[NH]C(=O)N1CCC(F)CC1 + [H],106.7
C-F,NC(=O)N1CC[CH]CC1 + [F],115.3

NC(=O)N1CCC(N)CC1:

bond,radicals formed,bond dissociation enthalpy (kcal/mol)
C-N,NC(=O)N1CC[CH]CC1 + [NH2],86.4
C-N,N[C]=O + NC1CC[N]CC1,89.7
C-H,N[C]1CCN(C(N)=O)CC1 + [H],91.1
C-H,NC(=O)N1[CH]CC(N)CC1 + [H],92.7
C-N,[NH2] + NC1CCN([C]=O)CC1,94.2
N-H,[NH]C1CCN(C(N)=O)CC1 + [H],100.9
C-H,NC(=O)N1C[CH]C(N)CC1 + [H],101.4
N-H,[NH]C(=O)N1CCC(N)CC1 + [H],106.4